Conformers, calculated (gas phase, atoms numbered as in the SMILES, hydrogens last, machine-learned potential, ±0.004 eV)

**NCC[C@H](CC=O)c1ccc(N)cc1**

conformer: shape | energy above the lowest (eV)
- 1: H15-N1-C2-C3 -79°; N1-C2-C3-C4 58°; C2-C3-C4-C5 180°; C3-C4-C5-C6 176°; C4-C5-C6-O7 135° | 0.000
- 2: H15-N1-C2-C3 -173°; N1-C2-C3-C4 61°; C2-C3-C4-C5 -175°; C3-C4-C5-C6 174°; C4-C5-C6-O7 -122° | 0.000
- 3: H15-N1-C2-C3 -68°; N1-C2-C3-C4 178°; C2-C3-C4-C5 -178°; C3-C4-C5-C6 163°; C4-C5-C6-O7 -13° | 0.007
- 4: H15-N1-C2-C3 164°; N1-C2-C3-C4 57°; C2-C3-C4-C5 180°; C3-C4-C5-C6 62°; C4-C5-C6-O7 -128° | 0.009
- 5: H15-N1-C2-C3 58°; N1-C2-C3-C4 -77°; C2-C3-C4-C5 -171°; C3-C4-C5-C6 72°; C4-C5-C6-O7 6° | 0.034

**COC(=O)C[P@](C)[C@H]([C@H]1CC[C@H]2[C@H](C)N(C)[C@H]2C1)[N+](=O)[O-]**

- 1: C1-O2-C3-O4 1°; O2-C3-C5-P6 98°; C3-C5-P6-C7 57°; C5-P6-C8-C9 -75°; P6-C8-C9-C10 166° | 0.000
- 2: C1-O2-C3-O4 -1°; O2-C3-C5-P6 -99°; C3-C5-P6-C7 -81°; C5-P6-C8-C9 163°; P6-C8-C9-C10 54° | 0.016
- 3: C1-O2-C3-O4 -2°; O2-C3-C5-P6 -172°; C3-C5-P6-C7 167°; C5-P6-C8-C9 171°; P6-C8-C9-C10 63° | 0.020
- 4: C1-O2-C3-O4 -1°; O2-C3-C5-P6 151°; C3-C5-P6-C7 180°; C5-P6-C8-C9 -164°; P6-C8-C9-C10 -48° | 0.035
- 5: C1-O2-C3-O4 0°; O2-C3-C5-P6 -62°; C3-C5-P6-C7 -167°; C5-P6-C8-C9 -167°; P6-C8-C9-C10 66° | 0.051

**COC(=O)C[P@](C)[C@@H]([C@H]1CC[C@@H]2[C@H](C)N(C)[C@H]2C1)[N+](=O)[O-]**

- 1: C1-O2-C3-O4 -1°; O2-C3-C5-P6 -101°; C3-C5-P6-C7 -80°; C5-P6-C8-C9 -60°; P6-C8-C9-C10 -176°; C8 on C9 equatorial; C13 on C12 equatorial; N15 on C17 equatorial | 0.000
- 2: C1-O2-C3-O4 1°; O2-C3-C5-P6 -160°; C3-C5-P6-C7 -77°; C5-P6-C8-C9 -59°; P6-C8-C9-C10 -176°; C8 on C9 equatorial; C13 on C12 equatorial; N15 on C17 equatorial | 0.015
- 3: C1-O2-C3-O4 -1°; O2-C3-C5-P6 -102°; C3-C5-P6-C7 -84°; C5-P6-C8-C9 -94°; P6-C8-C9-C10 -81°; C8 on C9 equatorial; C13 on C12 equatorial; N15 on C17 equatorial | 0.082
- 4: C1-O2-C3-O4 0°; O2-C3-C5-P6 -178°; C3-C5-P6-C7 -72°; C5-P6-C8-C9 -159°; P6-C8-C9-C10 177°; C8 on C9 equatorial; C13 on C12 equatorial; N15 on C17 equatorial | 0.116

**CCOC(=O)c1cccc(Cc2ccccc2)c1**

- 1: C1-C2-O3-C4 178°; C2-O3-C4-O5 1°; O3-C4-C6-C7 180°; C9-C10-C11-C12 -126°; C10-C11-C12-C13 -119° | 0.000
- 2: C1-C2-O3-C4 178°; C2-O3-C4-O5 0°; O3-C4-C6-C7 179°; C9-C10-C11-C12 56°; C10-C11-C12-C13 64° | 0.001
- 3: C1-C2-O3-C4 -177°; C2-O3-C4-O5 0°; O3-C4-C6-C7 -178°; C9-C10-C11-C12 152°; C10-C11-C12-C13 -70° | 0.001
- 4: C1-C2-O3-C4 -179°; C2-O3-C4-O5 0°; O3-C4-C6-C7 2°; C9-C10-C11-C12 78°; C10-C11-C12-C13 -101° | 0.005
- 5: C1-C2-O3-C4 178°; C2-O3-C4-O5 0°; O3-C4-C6-C7 177°; C9-C10-C11-C12 -72°; C10-C11-C12-C13 146° | 0.006

**O=C(Nc1cccc([N+](=O)[O-])c1)c1ccc2nc[nH]c2c1**

- 1: O1-C2-N3-C4 0°; C2-N3-C4-C5 12°; C7-C8-N9-O10 179°; O1-C2-C13-C14 -155° | 0.000
- 2: O1-C2-N3-C4 1°; C2-N3-C4-C5 -171°; C7-C8-N9-O10 180°; O1-C2-C13-C14 -157° | 0.030
- 3: O1-C2-N3-C4 0°; C2-N3-C4-C5 13°; C7-C8-N9-O10 179°; O1-C2-C13-C14 29° | 0.043
- 4: O1-C2-N3-C4 -1°; C2-N3-C4-C5 -162°; C7-C8-N9-O10 -176°; O1-C2-C13-C14 28° | 0.090
- 5: O1-C2-N3-C4 -155°; C2-N3-C4-C5 -156°; C7-C8-N9-O10 179°; O1-C2-C13-C14 -141° | 0.177

**CSCCOS(C)(=O)=O**

- 1: C1-S2-C3-C4 65°; S2-C3-C4-O5 65°; C3-C4-O5-S6 -117°; C4-O5-S6-C7 123° | 0.000
- 2: C1-S2-C3-C4 77°; S2-C3-C4-O5 -179°; C3-C4-O5-S6 92°; C4-O5-S6-C7 89° | 0.028
- 3: C1-S2-C3-C4 78°; S2-C3-C4-O5 179°; C3-C4-O5-S6 96°; C4-O5-S6-C7 -178° | 0.032
- 4: C1-S2-C3-C4 81°; S2-C3-C4-O5 -66°; C3-C4-O5-S6 -84°; C4-O5-S6-C7 -165° | 0.045
- 5: C1-S2-C3-C4 75°; S2-C3-C4-O5 -180°; C3-C4-O5-S6 170°; C4-O5-S6-C7 178° | 0.050